# Deprotonation enthalpies, calculated (isolated molecules, 298.15 K, ±0.5 kcal/mol)

## CC(C=O)CCCl

ion formed: atom | deprotonation enthalpy (kcal/mol)
C[C-](C=O)CCCl: C | 356.2

## OC1COC(Br)C1

[O-]C1COC(Br)C1: O | 362.8

## CCc1nc(N)cs1

CCc1nc([NH-])cs1: N | 368.0

## O=C(CCO)OCF

O=C([CH-]CO)OCF: C | 355.7
O=C(CC[O-])OCF: O | 367.7

## CC(=O)C(=O)CCC#N

CC(=O)C(=O)[CH-]CC#N: C | 341.4
[CH2-]C(=O)C(=O)CCC#N: C | 346.3
CC(=O)C(=O)C[CH-]C#N: C | 356.4